## Bond strengths (computed, isolated molecules, 298.15 K, ±0.6 kcal/mol)

### O=C=CC=CCO

bond	radicals formed	bond dissociation enthalpy (kcal/mol)
C-H	O=C=CC=[C]CO + hydrogen atom, [H]	110.7
C-C	[CH]=C=O + [CH]=CCO	107.5
C-H	O=C=C[C]=CCO + hydrogen atom, [H]	106.4
O-H	[O]CC=CC=C=O + hydrogen atom, [H]	105.9
C-C	[CH]=CC=C=O + [CH2]O	98.9
C-H	O=C=[C]C=CCO + hydrogen atom, [H]	96.1
C-H	O=C=CC=C[CH]O + hydrogen atom, [H]	77.8
C-O	[CH2]C=CC=C=O + hydroxyl radical, [OH]	75.7

### COC(=O)CC=NCc1ccccc1

bond	radicals formed	bond dissociation enthalpy (kcal/mol)
C-H	COC(=O)CC=NCc1[c]cccc1 + hydrogen atom, [H]	113.5
C-H	COC(=O)CC=NCc1cc[c]cc1 + hydrogen atom, [H]	112.8
C-H	COC(=O)CC=NCc1c[c]ccc1 + hydrogen atom, [H]	112.5
C-O	methoxy radical, C[O] + O=[C]CC=NCc1ccccc1	100.7
C-H	[CH2]OC(=O)CC=NCc1ccccc1 + hydrogen atom, [H]	99.7
C-H	COC(=O)C[C]=NCc1ccccc1 + hydrogen atom, [H]	98.2
C-C	[CH2]N=CCC(=O)OC + phenyl radical, [c]1ccccc1	90.8
C-O	methyl radical, [CH3] + [O]C(=O)CC=NCc1ccccc1	88.6
C-C	[CH2]C(=O)OC + [CH]=NCc1ccccc1	86.4
C-H	COC(=O)[CH]C=NCc1ccccc1 + hydrogen atom, [H]	86.2
C-C	CO[C]=O + [CH2]C=NCc1ccccc1	82.2
C-H	COC(=O)CC=N[CH]c1ccccc1 + hydrogen atom, [H]	77.8
C-N	COC(=O)CC=[N] + benzyl radical, [CH2]c1ccccc1	63.4

### C=COC(C=C)c1ccc(Cl)cc1

bond	radicals formed	bond dissociation enthalpy (kcal/mol)
C-H	C=COC(C=C)c1c[c]c(Cl)cc1 + hydrogen atom, [H]	114.5
C-H	[CH]=COC(C=C)c1ccc(Cl)cc1 + hydrogen atom, [H]	113.3
C-H	C=COC(C=C)c1[c]cc(Cl)cc1 + hydrogen atom, [H]	113.0
C-H	[CH]=CC(OC=C)c1ccc(Cl)cc1 + hydrogen atom, [H]	111.6
C-H	C=[C]OC(C=C)c1ccc(Cl)cc1 + hydrogen atom, [H]	109.8
C-H	C=[C]C(OC=C)c1ccc(Cl)cc1 + hydrogen atom, [H]	109.6
C-O	vinyl radical, [CH]=C + C=CC([O])c1ccc(Cl)cc1	101.8
C-Cl	C=COC(C=C)c1cc[c]cc1 + chlorine atom, [Cl]	97.1
C-C	C=C[CH]OC=C + Clc1cc[c]cc1	86.7
C-C	C=CO[CH]c1ccc(Cl)cc1 + vinyl radical, [CH]=C	86.2
C-H	C=CO[C](C=C)c1ccc(Cl)cc1 + hydrogen atom, [H]	77.1
C-O	C=C[O] + C=C[CH]c1ccc(Cl)cc1	43.7

### COC(=O)c1ccc(N(C)C)c(Cl)c1

bond	radicals formed	bond dissociation enthalpy (kcal/mol)
C-H	COC(=O)c1[c]c(Cl)c(N(C)C)cc1 + hydrogen atom, [H]	114.8
C-H	COC(=O)c1[c]cc(N(C)C)c(Cl)c1 + hydrogen atom, [H]	113.8
C-H	COC(=O)c1c[c]c(N(C)C)c(Cl)c1 + hydrogen atom, [H]	112.2
C-C	CO[C]=O + CN(C)c1cc[c]cc1Cl	109.0
C-O	methoxy radical, C[O] + CN(C)c1ccc([C]=O)cc1Cl	100.5
C-H	[CH2]OC(=O)c1ccc(N(C)C)c(Cl)c1 + hydrogen atom, [H]	99.2
C-N	COC(=O)c1cc[c]c(Cl)c1 + C[N]C	95.3
C-Cl	COC(=O)c1c[c]c(N(C)C)cc1 + chlorine atom, [Cl]	92.5
C-H	[CH2]N(C)c1ccc(C(=O)OC)cc1Cl + hydrogen atom, [H]	91.6
C-O	methyl radical, [CH3] + CN(C)c1ccc(C([O])=O)cc1Cl	87.7
C-N	C[N]c1ccc(C(=O)OC)cc1Cl + methyl radical, [CH3]	69.9